Geometry and vibrations (computed, gas phase, Å, at the energy minimum)

Cc1nc(OC(=O)[C@H]2CC[C@@H](/C=N\O)CC2)c(O)cc1N, C14H19N3O4:

Harmonic vibrations (cm^-1): 18, 21, 43, 50, 58, 76, 116, 128, 161, 169, 189, 220, 232, 271, 280, 296, 301, 322, 329, 345, 388, 403, 418, 430, 433, 436, 457, 482, 488, 535, 571, 582, 605, 616, 632, 680, 702, 730, 738, 750, 801, 802, 850, 860, 880, 883, 886, 917, 936, 940, 956, 988, 1020, 1056, 1057, 1092, 1103, 1106, 1112, 1135, 1153, 1160, 1188, 1199, 1215, 1234, 1261, 1283, 1296, 1306, 1326, 1335, 1338, 1341, 1365, 1369, 1377, 1380, 1392, 1401, 1412, 1416, 1478, 1484, 1491, 1495, 1500, 1506, 1508, 1523, 1650, 1659, 1674, 1706, 1818, 2997, 3020, 3035, 3038, 3040, 3044, 3051, 3080, 3086, 3097, 3103, 3104, 3155, 3161, 3192, 3568, 3671, 3798, 3846
Zero-point energy: 864 kJ/mol
Entropy at 298.15 K (vibrations below 60 cm^-1 counted as 60): 608.7 J/(mol K)
Rotational constants (GHz): 0.719, 0.140, 0.128

40
Cc1nc(OC(=O)[C@H]2CC[C@@H](/C=N\O)CC2)c(O)cc1N
C -2.290 -3.832 3.059
C -2.194 -3.050 1.785
N -1.015 -2.509 1.473
C -0.908 -1.822 0.362
O 0.338 -1.295 0.028
C 0.712 -0.170 0.721
O -0.010 0.382 1.500
C 2.123 0.233 0.353
C 2.307 0.314 -1.167
C 1.510 1.471 -1.758
C 1.934 2.800 -1.117
C 1.152 3.936 -1.699
N 1.370 4.530 -2.808
O 2.490 3.984 -3.463
C 1.757 2.742 0.399
C 2.499 1.558 1.013
C -1.943 -1.627 -0.542
O -1.786 -0.922 -1.690
C -3.174 -2.181 -0.235
C -3.312 -2.900 0.948
N -4.517 -3.525 1.268
H -2.979 -3.361 3.765
H -2.649 -4.846 2.873
H -1.310 -3.882 3.523
H 2.759 -0.567 0.740
H 3.368 0.476 -1.370
H 2.031 -0.631 -1.632
H 1.653 1.524 -2.836
H 0.438 1.324 -1.578
H 2.989 2.958 -1.357
H 0.289 4.320 -1.167
H 2.545 4.532 -4.249
H 0.693 2.659 0.635
H 2.112 3.670 0.849
H 3.575 1.700 0.885
H 2.300 1.510 2.083
H -0.858 -0.672 -1.755
H -4.003 -2.050 -0.917
H -5.324 -3.122 0.822
H -4.671 -3.659 2.254

Cc1nc(OC(=O)[C@H]2CC[C@H](/C=N/O)CC2)c(O)cc1N, C14H19N3O4:

Harmonic vibrations (cm^-1): 20, 22, 35, 59, 80, 93, 122, 139, 162, 170, 194, 206, 219, 241, 266, 287, 300, 307, 326, 338, 346, 392, 396, 411, 432, 455, 468, 473, 486, 490, 558, 585, 616, 630, 673, 704, 716, 729, 742, 748, 801, 804, 823, 851, 888, 891, 916, 949, 955, 959, 996, 1012, 1032, 1057, 1058, 1077, 1089, 1106, 1128, 1136, 1151, 1182, 1208, 1220, 1246, 1262, 1273, 1282, 1292, 1294, 1320, 1330, 1340, 1356, 1358, 1362, 1376, 1378, 1411, 1415, 1422, 1442, 1478, 1487, 1493, 1495, 1499, 1500, 1509, 1524, 1629, 1658, 1674, 1703, 1764, 2991, 3021, 3023, 3024, 3042, 3044, 3049, 3075, 3081, 3094, 3097, 3100, 3103, 3154, 3190, 3568, 3620, 3670, 3847
Zero-point energy: 863 kJ/mol
Entropy at 298.15 K (vibrations below 60 cm^-1 counted as 60): 608.7 J/(mol K)
Rotational constants (GHz): 0.847, 0.108, 0.098

40
Cc1nc(OC(=O)[C@H]2CC[C@H](/C=N/O)CC2)c(O)cc1N
C 1.340 1.542 4.903
C 0.148 1.652 4.003
N 0.298 1.307 2.725
C -0.725 1.381 1.903
O -0.375 1.103 0.576
C -1.058 0.207 -0.152
O -2.122 -0.267 0.179
C -0.307 -0.144 -1.406
C 0.856 -1.078 -1.041
C 1.643 -1.473 -2.285
C 0.736 -2.121 -3.323
C 1.453 -2.539 -4.567
N 2.694 -2.304 -4.719
O 3.131 -2.773 -5.970
C -0.423 -1.184 -3.682
C -1.217 -0.788 -2.443
C -1.998 1.800 2.286
O -3.055 1.903 1.446
C -2.159 2.169 3.614
C -1.085 2.108 4.492
N -1.238 2.417 5.844
H 2.178 1.143 4.340
H 1.630 2.517 5.304
H 1.134 0.886 5.749
H 0.117 0.784 -1.801
H 0.447 -1.973 -0.563
H 1.506 -0.589 -0.316
H 2.453 -2.152 -2.018
H 2.111 -0.589 -2.724
H 0.298 -3.027 -2.885
H 0.893 -3.036 -5.358
H 4.062 -2.540 -5.963
H -0.011 -0.291 -4.162
H -1.081 -1.662 -4.410
H -1.685 -1.670 -2.002
H -2.024 -0.105 -2.711
H -3.013 1.138 0.849
H -3.138 2.494 3.942
H -0.399 2.735 6.299
H -2.018 3.020 6.045

Cc1nc(OC(=O)[C@H]2CC[C@H](/C=N\O)CC2)c(O)cc1N, C14H19N3O4:

Harmonic vibrations (cm^-1): 17, 22, 42, 54, 65, 89, 113, 157, 164, 173, 188, 206, 234, 243, 274, 280, 302, 306, 326, 342, 362, 392, 412, 432, 440, 455, 485, 486, 513, 557, 579, 585, 615, 627, 673, 701, 708, 728, 742, 747, 804, 808, 835, 851, 879, 891, 909, 919, 929, 954, 991, 1005, 1032, 1057, 1059, 1079, 1106, 1111, 1122, 1145, 1164, 1174, 1208, 1215, 1250, 1261, 1265, 1291, 1294, 1314, 1319, 1337, 1339, 1355, 1357, 1361, 1373, 1377, 1386, 1411, 1412, 1422, 1478, 1488, 1493, 1495, 1499, 1500, 1508, 1524, 1629, 1658, 1674, 1706, 1765, 3012, 3019, 3022, 3028, 3041, 3048, 3049, 3077, 3081, 3094, 3099, 3100, 3155, 3158, 3191, 3568, 3623, 3671, 3846
Zero-point energy: 864 kJ/mol
Entropy at 298.15 K (vibrations below 60 cm^-1 counted as 60): 607.3 J/(mol K)
Rotational constants (GHz): 0.805, 0.113, 0.102

40
Cc1nc(OC(=O)[C@H]2CC[C@H](/C=N\O)CC2)c(O)cc1N
C -4.511 -0.979 -2.555
C -4.020 -0.971 -1.141
N -2.705 -0.897 -0.939
C -2.232 -0.879 0.288
O -0.834 -0.929 0.334
C -0.128 -0.047 1.058
O -0.617 0.724 1.852
C 1.335 -0.140 0.725
C 1.580 0.482 -0.657
C 3.055 0.399 -1.027
C 3.933 1.070 0.038
C 5.379 0.954 -0.331
N 6.028 1.696 -1.141
O 5.203 2.701 -1.678
C 3.671 0.454 1.411
C 2.196 0.534 1.785
C -3.034 -0.922 1.428
O -2.558 -0.923 2.696
C -4.404 -1.008 1.225
C -4.917 -1.044 -0.065
N -6.293 -1.072 -0.294
H -3.667 -0.873 -3.229
H -5.026 -1.914 -2.795
H -5.213 -0.162 -2.732
H 1.583 -1.204 0.663
H 0.968 -0.024 -1.403
H 1.268 1.530 -0.631
H 3.231 0.873 -1.992
H 3.348 -0.651 -1.120
H 3.675 2.131 0.065
H 5.978 0.157 0.096
H 5.817 3.184 -2.235
H 4.275 0.957 2.167
H 3.988 -0.594 1.397
H 1.890 1.579 1.874
H 2.023 0.073 2.758
H -1.818 -0.295 2.717
H -5.051 -1.039 2.091
H -6.564 -1.484 -1.171
H -6.832 -1.446 0.470

Cc1nc(OC(=O)n2nncc2N(C)C)ccc1C(F)F, C12H13F2N5O2:

Harmonic vibrations (cm^-1): 20, 27, 34, 62, 74, 86, 88, 99, 123, 155, 180, 192, 196, 215, 239, 258, 274, 294, 355, 371, 383, 388, 419, 448, 480, 514, 542, 570, 582, 620, 641, 651, 688, 694, 719, 755, 793, 806, 821, 832, 878, 954, 977, 984, 997, 1043, 1058, 1071, 1084, 1091, 1099, 1115, 1128, 1150, 1155, 1179, 1206, 1233, 1239, 1277, 1290, 1307, 1322, 1340, 1385, 1391, 1409, 1413, 1447, 1452, 1456, 1477, 1485, 1491, 1494, 1501, 1511, 1513, 1520, 1622, 1643, 1647, 1856, 2982, 2992, 3052, 3092, 3098, 3110, 3121, 3145, 3153, 3185, 3219, 3237, 3290
Zero-point energy: 671 kJ/mol
Entropy at 298.15 K (vibrations below 60 cm^-1 counted as 60): 604.5 J/(mol K)
Rotational constants (GHz): 0.634, 0.168, 0.162

34
Cc1nc(OC(=O)n2nncc2N(C)C)ccc1C(F)F
C 1.563 0.869 2.251
C 0.999 -0.492 1.975
N 0.868 -0.820 0.682
C 0.386 -2.009 0.392
O 0.295 -2.335 -0.940
C 0.166 -1.321 -1.833
O 0.855 -1.221 -2.797
N -0.924 -0.477 -1.563
N -1.931 -0.909 -0.724
N -2.879 -0.049 -0.795
C -2.531 0.963 -1.646
C -1.278 0.714 -2.152
N -0.507 1.406 -3.055
C -1.216 2.512 -3.674
C 0.827 1.794 -2.607
C 0.018 -2.978 1.312
C 0.165 -2.645 2.644
C 0.658 -1.388 2.989
C 0.827 -0.994 4.424
F 0.391 -1.978 5.248
F 2.146 -0.795 4.710
H 1.382 1.511 1.393
H 2.637 0.804 2.417
H 1.123 1.323 3.137
H -3.190 1.788 -1.836
H -1.436 3.317 -2.962
H -0.593 2.916 -4.469
H -2.147 2.156 -4.107
H 0.776 2.642 -1.915
H 1.326 0.966 -2.117
H 1.415 2.080 -3.476
H -0.379 -3.925 0.984
H -0.110 -3.344 3.419
H 0.297 -0.081 4.691

Cc1nc(OC(F)(F)F)c(N(O)C(=O)[C@@H]2CCCN2)[nH]1, C10H13F3N4O3:

Harmonic vibrations (cm^-1): 14, 29, 40, 42, 62, 62, 85, 104, 116, 142, 189, 213, 226, 243, 280, 316, 336, 352, 383, 394, 429, 455, 528, 547, 592, 615, 631, 641, 650, 654, 681, 694, 712, 716, 744, 786, 814, 829, 860, 887, 915, 934, 939, 970, 1000, 1018, 1044, 1064, 1069, 1077, 1119, 1133, 1199, 1205, 1217, 1241, 1244, 1262, 1264, 1277, 1305, 1320, 1333, 1336, 1353, 1366, 1412, 1413, 1438, 1468, 1487, 1489, 1493, 1506, 1514, 1522, 1574, 1588, 1689, 1706, 3048, 3065, 3070, 3078, 3093, 3111, 3119, 3134, 3148, 3162, 3364, 3501, 3603
Zero-point energy: 659 kJ/mol
Entropy at 298.15 K (vibrations below 60 cm^-1 counted as 60): 589.9 J/(mol K)
Rotational constants (GHz): 0.484, 0.253, 0.188

33
Cc1nc(OC(F)(F)F)c(N(O)C(=O)[C@@H]2CCCN2)[nH]1
C 0.359 3.390 -3.340
C 0.719 2.713 -2.068
N 1.236 3.293 -1.007
C 1.357 2.308 -0.076
O 1.913 2.560 1.156
C 1.034 2.841 2.138
F 1.719 3.004 3.254
F 0.332 3.945 1.903
F 0.149 1.855 2.329
C 0.928 1.108 -0.574
N 0.889 -0.175 -0.039
O 1.717 -0.365 1.059
C 0.161 -1.205 -0.537
O -0.496 -1.094 -1.567
C 0.179 -2.473 0.316
C -0.905 -3.450 -0.137
C -2.154 -3.027 0.667
C -1.638 -1.974 1.670
N -0.169 -2.100 1.702
N 0.527 1.381 -1.857
H 0.691 4.421 -3.287
H 0.834 2.908 -4.193
H -0.719 3.379 -3.499
H 1.099 -0.774 1.708
H 1.186 -2.888 0.289
H -1.062 -3.401 -1.210
H -0.599 -4.461 0.125
H -2.589 -3.880 1.184
H -2.919 -2.605 0.021
H -2.041 -2.087 2.673
H -1.878 -0.968 1.326
H 0.081 -2.877 2.304
H 0.058 0.697 -2.431

Cc1nc(O[C@@]2(Cl)CC[C@@H]3OCCCS[C@@H]32)nc(O)c1Cl, C13H16Cl2N2O3S:

Harmonic vibrations (cm^-1): 20, 34, 50, 61, 92, 103, 119, 140, 146, 179, 202, 225, 226, 238, 242, 260, 287, 304, 308, 329, 344, 386, 404, 433, 465, 498, 504, 549, 552, 561, 602, 614, 656, 668, 688, 715, 737, 767, 791, 800, 838, 854, 869, 909, 928, 951, 995, 999, 1012, 1021, 1046, 1057, 1060, 1071, 1092, 1094, 1123, 1153, 1157, 1177, 1207, 1228, 1232, 1241, 1248, 1264, 1294, 1306, 1317, 1322, 1330, 1341, 1363, 1384, 1396, 1397, 1419, 1432, 1450, 1463, 1471, 1481, 1482, 1487, 1497, 1501, 1510, 1614, 1653, 2991, 3004, 3024, 3034, 3050, 3078, 3084, 3088, 3089, 3102, 3117, 3130, 3134, 3150, 3164, 3775
Zero-point energy: 754 kJ/mol
Entropy at 298.15 K (vibrations below 60 cm^-1 counted as 60): 603.3 J/(mol K)
Rotational constants (GHz): 0.417, 0.145, 0.137

37
Cc1nc(O[C@@]2(Cl)CC[C@@H]3OCCCS[C@@H]32)nc(O)c1Cl
C 2.009 -3.388 -0.246
C 0.927 -2.830 -1.111
N 0.751 -1.496 -1.095
C -0.195 -1.016 -1.878
O -0.426 0.309 -1.939
C 0.406 1.257 -1.277
Cl 2.057 1.175 -1.936
C -0.249 2.597 -1.571
C -1.465 2.618 -0.634
C -1.186 1.569 0.457
O -1.472 2.138 1.710
C -1.203 1.304 2.825
C 0.085 1.715 3.517
C 1.352 1.399 2.739
S 1.488 2.160 1.103
C 0.284 1.119 0.248
N -1.019 -1.702 -2.668
C -0.851 -3.010 -2.672
O -1.653 -3.745 -3.442
C 0.133 -3.640 -1.904
Cl 0.330 -5.345 -1.953
H 2.765 -3.879 -0.857
H 2.468 -2.582 0.317
H 1.610 -4.139 0.434
H -0.494 2.673 -2.627
H 0.460 3.382 -1.316
H -2.382 2.377 -1.167
H -1.589 3.588 -0.159
H -1.820 0.686 0.312
H -2.039 1.419 3.514
H -1.167 0.252 2.518
H 0.032 2.786 3.716
H 0.137 1.202 4.482
H 1.471 0.321 2.610
H 2.225 1.759 3.282
H 0.466 0.094 0.556
H -2.244 -3.126 -3.887